Computed geometry (gas phase, Å, at the energy minimum):

22
C6H11ClO3S
C 0.614 0.988 2.430
C 0.650 -0.018 1.324
Cl 1.320 -1.564 1.955
H -1.357 -0.725 1.531
H 0.420 3.164 2.741
H -0.027 -1.956 -0.404
O 1.853 1.590 2.771
O -1.477 0.707 -2.159
H 0.434 -2.102 -3.036
C -0.758 -1.150 -0.480
H -1.748 -1.570 -0.652
S -0.380 -0.188 -1.928
H -1.195 0.704 0.521
H -1.332 -1.868 -3.281
H -0.161 -0.828 -4.135
H -0.014 0.735 3.278
H 1.105 2.675 1.104
C -0.742 -0.261 0.760
C 0.866 2.396 2.122
O 0.947 0.345 -1.790
H 1.341 0.311 0.552
C -0.360 -1.386 -3.223
SMILES: CS(=O)(=O)CC[C@H](Cl)[C@@H]1CO1

22
C5H12ClNO2S
O 1.092 -0.341 -2.612
C 1.125 -0.609 -0.019
C -2.563 0.401 0.767
H -0.615 -1.574 0.778
H -3.983 -0.912 1.416
N -2.985 -0.782 1.506
H -0.840 -0.922 -0.832
H -2.967 1.339 1.158
H -0.761 1.407 0.184
H 3.607 0.945 -2.307
Cl -0.444 0.779 2.410
H 1.589 -0.143 0.850
H 3.664 -0.671 -1.555
H 3.672 0.807 -0.530
C 3.310 0.350 -1.447
H -2.791 -0.655 2.491
O 1.114 1.716 -1.228
S 1.545 0.363 -1.446
C -0.387 -0.722 0.142
H 1.570 -1.589 -0.188
C -1.051 0.513 0.727
H -2.901 0.300 -0.266
SMILES: CS(=O)(=O)CC[C@H](Cl)CN

19
C4H10ClNO2S
H -1.898 -3.213 0.836
H 0.871 3.628 0.990
S -1.176 -1.108 0.219
H 0.101 1.438 1.278
H 1.286 3.355 -0.576
O -1.148 -0.564 1.547
C 0.305 -0.608 -0.630
O -2.293 -0.831 -0.637
C 0.341 0.904 -0.813
C 0.721 1.693 0.427
Cl 2.412 1.137 0.958
H 0.278 -1.111 -1.596
N 0.661 3.080 0.169
H -0.120 -3.091 0.939
H 1.159 -0.963 -0.054
H -0.636 1.261 -1.142
H -0.926 -3.284 -0.657
C -0.997 -2.860 0.341
H 1.059 1.138 -1.600
SMILES: CS(=O)(=O)CC[C@H](N)Cl